Geometry (computed, isolated molecules, Å, at the energy minimum)

CC[C@H]1CCCC[C@@]1(C=O)[C@H](C)c1cncc(Br)c1, C16H22BrNO:

Rotational constants (GHz): 0.586, 0.160, 0.148

41
CC[C@H]1CCCC[C@@]1(C=O)[C@H](C)c1cncc(Br)c1
H 2.0123 2.6465 -1.0491
H -1.7799 -2.8039 -0.1116
H -2.1042 0.5944 -4.8668
H -2.0138 -2.3094 1.5696
H 2.9673 -0.6700 0.2888
C 0.4998 1.7411 0.2200
C -1.9527 0.3524 -3.8236
C 0.9284 2.6386 -0.9342
C -1.3166 -0.7012 0.2570
C 0.2280 -0.6443 2.2522
H -0.2027 0.3202 2.5346
C -0.9873 -1.0161 -2.2626
C -2.3282 0.7933 -1.4953
C -2.5403 1.1165 -2.8256
H -0.3954 -1.4149 2.7113
H 2.0636 -1.7351 2.5514
N -1.1870 -0.7024 -3.5446
H 0.6024 3.6666 -0.7805
Br -3.6232 2.5901 -3.2859
C 2.4932 0.2529 0.6252
H 0.8352 2.1738 1.1642
C 0.1788 -0.7691 0.7209
H -0.3529 -1.8745 -2.0897
H 2.2221 1.3047 2.4971
H 3.5766 0.1985 2.4863
C 2.5464 0.3208 2.1496
H -3.1625 -1.8151 0.3280
H 0.4002 -2.9487 1.0916
H 1.6578 -0.6513 3.8656
H -1.7711 0.0860 0.8638
H 0.4978 2.2843 -1.8719
C 1.6573 -0.7440 2.7789
C 0.7078 -2.1563 0.3823
H 1.1139 0.0899 -0.9961
C 1.0610 0.3176 0.0709
H -2.7808 1.3866 -0.7116
H -0.5883 1.7354 0.2670
H 3.0734 1.0725 0.1974
O 1.3945 -2.4377 -0.5696
C -1.5239 -0.3003 -1.1884
C -2.1072 -1.9884 0.5332

CC[C@H]1CCCC[C@@]1(C=O)[C@@H](C)c1cncc(Br)c1, C16H22BrNO:

Rotational constants (GHz): 0.646, 0.144, 0.139

41
CC[C@H]1CCCC[C@@]1(C=O)[C@@H](C)c1cncc(Br)c1
C 0.2967 -1.2446 -0.0797
C -0.0141 -2.3724 2.1921
C -2.0577 -3.5765 2.5914
C -1.2281 0.7319 0.3477
H -2.4670 2.4791 0.5053
C -1.7476 -2.5582 0.5749
H -2.1513 -2.3495 -0.4095
C -0.4912 -2.0600 0.9204
C -0.8137 -3.1366 3.0256
C 0.9928 0.5593 1.4887
H -1.1504 2.8153 -1.5625
H 2.0945 0.6132 1.3798
H 1.6772 -2.8534 -0.4735
H -0.5791 0.7522 -2.4098
H 2.0259 0.8808 -0.8477
C -0.6808 3.0124 -0.5947
H 1.2382 2.8347 0.3350
H 0.9175 1.1607 -4.4054
H -2.6878 -4.1729 3.2375
H -1.0083 2.5468 1.4731
H 2.2943 -1.6941 0.6919
H -0.7633 4.0856 -0.4188
C 1.7180 -1.7932 -0.2276
N -2.5207 -3.2935 1.3749
H 0.7912 -0.3230 -2.5187
H -1.7807 0.3860 -0.5310
C 0.2349 0.2953 0.1993
H -1.6605 0.2285 1.2116
H 1.3372 3.1798 -1.3736
C 0.5091 0.7137 -2.3304
Br -0.2180 -3.5932 4.7543
H 0.7317 2.5950 -3.4075
H 2.2649 -1.2843 -1.0192
C 0.9540 1.1012 -0.9152
C 1.1257 1.5802 -3.4225
C 0.7849 2.6002 -0.6344
C -1.4027 2.2408 0.5022
H 2.2092 1.6409 -3.3075
H -0.2136 -1.3800 -1.0354
O 0.4889 0.6839 2.5787
H 0.9502 -2.0320 2.5401